Electron affinities of radicals, calculated (isolated molecules, 298.15 K, from a machine-learned potential, ±0.02 eV):

radical,anion,electron affinity (eV)
CON1CCC([S])C1,CON1CCC([S-])C1,2.212